Calculated reaction enthalpies from bond strengths (isolated molecules, 298.15 K, bond dissociation enthalpies in kJ/mol, ±2 kJ/mol):

C#CCC(C)CCC + C (methane) → CCC (propane) + C#CCC(C)C: ΔH 11 kJ/mol
  broken: C-C in C#CCC(C)CCC 371, C-H in C (methane) 438
  formed: C-C in CCC (propane) 372, C-H in C#CCC(C)C 426

C#CCC(C)CCl + CCl (chloromethane) → CC (ethane) + C#CCC(Cl)CCl: ΔH -2 kJ/mol
  broken: C-C in C#CCC(C)CCl 374, C-Cl in CCl (chloromethane) 350
  formed: C-C in CC (ethane) 377, C-Cl in C#CCC(Cl)CCl 349